## Electron affinities of radicals (computed, gas phase, 298.15 K, machine-learned potential, ±0.02 eV)

radical: anion, electron affinity (eV)
- C[C]1CC(C(F)(F)F)OC1=O: C[C-]1CC(C(F)(F)F)OC1=O, 1.967
- CCC1CCS[N]1: CCC1CCS[N-]1, 0.784
- CC#C[C]1C(=O)OCC1C1CC1: CC#C[C-]1C(=O)OCC1C1CC1, 1.984